# Geometry, computed (gas phase, Å, at the energy minimum)

23
C9H11NO2
H 2.33 -0.50 1.35
O 0.62 -1.76 2.88
C 0.04 -1.88 1.83
C -0.42 0.19 0.61
H 0.02 -1.72 -0.29
C -0.22 1.05 -0.65
H -1.21 -3.08 2.54
H 2.08 -1.52 -1.54
C -0.62 0.30 -1.84
H -2.44 3.71 -1.17
H -0.68 2.96 0.31
H 3.61 -0.93 -0.69
C -1.95 2.76 -1.34
C 0.37 -1.13 0.56
C -0.98 2.35 -0.53
O -1.03 -2.67 1.67
H -2.27 2.17 -2.19
N -0.93 -0.32 -2.77
C 1.85 -0.89 0.46
H -1.48 -0.02 0.73
H -0.09 0.78 1.47
C 2.55 -1.12 -0.65
H 0.84 1.27 -0.75

Structure: C=C[C@H](C#N)C[C@@H](C=C)C(=O)O

21
C4H5F3N4O3S2
S -2.07 0.36 -1.09
H -0.96 1.75 -2.61
N -1.08 -0.53 2.57
O -0.26 -3.43 -0.75
C -0.68 1.38 -1.63
N -1.73 0.12 1.60
H 1.61 -3.27 1.14
O -0.49 2.50 -0.76
N -0.28 -1.37 1.98
F 0.77 3.69 0.52
S 0.49 -2.25 -0.48
C 0.75 2.63 -0.26
H 2.41 -1.90 0.57
F 1.67 2.78 -1.21
N 1.81 -2.69 0.34
F 1.12 1.57 0.47
C -1.38 -0.29 0.36
C -0.44 -1.26 0.64
H 0.21 0.76 -1.69
H -2.39 0.85 1.83
O 0.91 -1.38 -1.53

Structure: NS(=O)(=O)c1nn[nH]c1SCOC(F)(F)F